Conformers of N/C=C/C=C\[C@H]1CO1, computed (gas phase, atoms numbered as in the SMILES, hydrogens last, machine-learned potential, ±0.4 kJ/mol)

conformer	shape	ΔE (kJ/mol)
1	H9-N1-C2-C3 152°; C2-C3-C4-C5 -179°; C4-C5-C6-C7 152°	0.0
2	H9-N1-C2-C3 -18°; C2-C3-C4-C5 179°; C4-C5-C6-C7 -56°	4.2
3	H9-N1-C2-C3 151°; C2-C3-C4-C5 -180°; C4-C5-C6-C7 -71°	4.7